## Calculated heats of reaction (isolated molecules, 298.15 K, ±0.7 kcal/mol)

reaction: ΔH (kcal/mol); ΔG (kcal/mol)
CN=Cc1ccccc1 + O[N+](=O)[O-] = CN=Cc1cccc([N+](=O)[O-])c1 + O: -30.4; -29.1
CN=Cc1ccncc1 + O[N+](=O)[O-] = CN=Cc1ccnc([N+](=O)[O-])c1 + O: -28.7; -27.4
COC(=O)C=NCN + C = C=NCN + COC(C)=O: 1.4; -1.0